Reaction thermochemistry (calculated, gas phase, 298.15 K, ±3 kJ/mol)

reaction: type | reaction enthalpy (kJ/mol)
- C=COC(CC(Br)S(C)(=O)=O)c1ccc(F)cc1 -> C=COC(C=CS(C)(=O)=O)c1ccc(F)cc1 + Br: reverse of the addition of hydrogen bromide to the C=C bond | 73.8
- C=COCC=CS(C)(=O)=O + Cc1ccc(F)cc1 -> C=COC(C=CS(C)(=O)=O)c1ccc(F)cc1 + C: reverse of the exchange of groups with methane | -18.9
- COCCC(O)(Br)CC1CCC1 -> COCC=C(O)CC1CCC1 + Br: reverse of the addition of hydrogen bromide to the C=C bond | 72.2
- COCC=C(O)CC1(Cl)CCC1 + Cl -> COCC=C(O)CC1CCC1 + ClCl: reverse of the chlorination of a saturated carbon | 139.5
- CC(=O)OC(Cl)COCP(C)C -> CC(=O)OC=COCP(C)C + Cl: reverse of the addition of hydrogen chloride to the C=C bond | 56.8
- CC(=O)OC1CC=CCC1OCP(C)C -> CC(=O)OC=COCP(C)C + C=CC=C: reverse of the Diels-Alder reaction with 1,3-butadiene | 182.2
- CC(=O)NNc1cc(C(F)F)nc([N+](=O)[O-])n1 + O -> CC(=O)NNc1cc(C(F)F)ncn1 + O[N+](=O)[O-]: reverse of the nitration of the aromatic ring with nitric acid | 102.2
- CC(=O)NNc1cc(C(F)F)nc(Cl)n1 + Cl -> CC(=O)NNc1cc(C(F)F)ncn1 + ClCl: reverse of the chlorination of the aromatic ring | 123.6
- CC(=O)COc1cc(N)ccc1Cl + Cl -> CC(=O)COc1cccc(N)c1 + ClCl: reverse of the chlorination of the aromatic ring | 112.9
- CC(=O)COc1ccc([N+](=O)[O-])c(N)c1 + O -> CC(=O)COc1cccc(N)c1 + O[N+](=O)[O-]: reverse of the nitration of the aromatic ring with nitric acid | 139.4
- CCS(C)(=O)=O + NCOC=O -> CS(=O)(=O)CC(=O)OCN + C: reverse of the exchange of groups with methane | -27.5
- CS(=O)(=O)C(Cl)C(=O)OCN + Cl -> CS(=O)(=O)CC(=O)OCN + ClCl: reverse of the chlorination of a saturated carbon | 83.9
- NC(Cc1ccncc1Cl)OC(F)(F)F + Cl -> NC(Cc1ccncc1)OC(F)(F)F + ClCl: reverse of the chlorination of the aromatic ring | 120.0
- NC(Cc1ccnc([N+](=O)[O-])c1)OC(F)(F)F + O -> NC(Cc1ccncc1)OC(F)(F)F + O[N+](=O)[O-]: reverse of the nitration of the aromatic ring with nitric acid | 119.2
- CCC(O)NC(=O)c1cccc([N+](=O)[O-])c1 + O -> CCC(O)NC(=O)c1ccccc1 + O[N+](=O)[O-]: reverse of the nitration of the aromatic ring with nitric acid | 124.5
- CCC(O)NC(=O)c1ccc(Cl)cc1 + Cl -> CCC(O)NC(=O)c1ccccc1 + ClCl: reverse of the chlorination of the aromatic ring | 122.0
- COc1cnc(C(C)O)cn1 -> C=Cc1cnc(OC)cn1 + O: reverse of the addition of water to the C=C bond | 42.3
- CCc1cnc(OC)cn1 -> C=Cc1cnc(OC)cn1 + [H][H]: reverse of the hydrogenation of the C=C bond | 117.8
- Nc1oc(S(=O)(=O)c2nnsn2)nc1Cl + Cl -> Nc1cnc(S(=O)(=O)c2nnsn2)o1 + ClCl: reverse of the chlorination of the aromatic ring | 109.5
- Nc1oc(S(=O)(=O)c2nnsn2)nc1[N+](=O)[O-] + O -> Nc1cnc(S(=O)(=O)c2nnsn2)o1 + O[N+](=O)[O-]: reverse of the nitration of the aromatic ring with nitric acid | 122.2
- CSC(O)C(=O)OCCl + Br -> CSC(O)C(=O)OCBr + Cl: reverse of the exchange of bromine for chlorine | -3.6
- O=C(OCBr)C(O)SCCl + Cl -> CSC(O)C(=O)OCBr + ClCl: reverse of the chlorination of a saturated carbon | 112.0
- CC(C)CN(CCl)C(=O)CC(F)(F)F + Cl -> CC(C)CN(C)C(=O)CC(F)(F)F + ClCl: reverse of the chlorination of a saturated carbon | 129.0
- CC(C)C + CN(C)C(=O)CC(F)(F)F -> CC(C)CN(C)C(=O)CC(F)(F)F + C: reverse of the exchange of groups with methane | -21.1